Computed bond dissociation enthalpy by substituent (isolated molecules, 298.15 K, machine-learned potential, ±0.5 kcal/mol)

substituent,molecule,product,bond dissociation enthalpy (kcal/mol)
ethynyl,C#CC(O)(CSC)OC,C#C[C](O)OC + [CH2]SC,73.5
4-methylphenyl,COC(O)(CSC)c1ccc(C)cc1,CO[C](O)c1ccc(C)cc1 + [CH2]SC,75.3
isopropyl,COC(O)(CSC)C(C)C,CO[C](O)C(C)C + [CH2]SC,79.0
methylsulfonyl,COC(O)(CSC)S(C)(=O)=O,CO[C](O)S(C)(=O)=O + [CH2]SC,79.4
H,COC(O)CSC,CO[CH]O + [CH2]SC,83.5

substituent,molecule,product,bond dissociation enthalpy (kcal/mol)
H,C=Cc1ccc2ccccc2c1,C=Cc1ccc2[c]cccc2c1 + [H],113.1
methylthio,C=Cc1ccc2cccc(SC)c2c1,C=Cc1ccc2[c]ccc(SC)c2c1 + [H],113.2
methylsulfonyl,C=Cc1ccc2cccc(S(C)(=O)=O)c2c1,C=Cc1ccc2[c]ccc(S(C)(=O)=O)c2c1 + [H],113.2
ethyl,C=Cc1ccc2cccc(CC)c2c1,C=Cc1ccc2[c]ccc(CC)c2c1 + [H],113.3
methoxy,C=Cc1ccc2cccc(OC)c2c1,C=Cc1ccc2[c]ccc(OC)c2c1 + [H],114.0